Computed deprotonation enthalpies (isolated molecules, 298.15 K, from a machine-learned potential, ±0.6 kcal/mol)

**CC(=O)CC(c1ccccc1)S(C)=O**

ion formed,atom,deprotonation enthalpy (kcal/mol)
CC(=O)[CH-]C(c1ccccc1)S(C)=O,C,348.1
CC(=O)C[C-](c1ccccc1)S(C)=O,C,353.7
[CH2-]C(=O)CC(c1ccccc1)S(C)=O,C,355.3
[CH2-]S(=O)C(CC(C)=O)c1ccccc1,C,367.7

**Cc1cccc(S(=O)(=O)NC[N+](=O)[O-])c1**

ion formed,atom,deprotonation enthalpy (kcal/mol)
Cc1cccc(S(=O)(=O)[N-]C[N+](=O)[O-])c1,N,330.2
Cc1cccc(S(=O)(=O)N[CH-][N+](=O)[O-])c1,C,338.5

**NC(=O)c1ccc2c(c1)CSCS2**

ion formed,atom,deprotonation enthalpy (kcal/mol)
[NH-]C(=O)c1ccc2c(c1)CSCS2,N,349.0

**C#CC=CCc1ccc(C#N)cc1**

ion formed,atom,deprotonation enthalpy (kcal/mol)
[C-]#CC=CCc1ccc(C#N)cc1,C,362.9

**CSSCCCO**

ion formed,atom,deprotonation enthalpy (kcal/mol)
CSSCCC[O-],O,369.6

**CC(=O)CC(C)CC(C)(C)C**

ion formed,atom,deprotonation enthalpy (kcal/mol)
CC(=O)[CH-]C(C)CC(C)(C)C,C,363.7
[CH2-]C(=O)CC(C)CC(C)(C)C,C,366.4